# Computed electron affinities of radicals (isolated molecules, 298.15 K, machine-learned potential, ±0.5 kcal/mol)

radical: anion, electron affinity (kcal/mol)
O=CC1CC[N]CC1: O=CC1CC[N-]CC1, 26.2
C#CCCC[CH]C#N: C#CCCC[CH-]C#N, 36.0
NC(=O)[CH]OCCl: NC(=O)[CH-]OCCl, 37.8
O=C[C]1CCNCC1: O=C[C-]1CCNCC1, 38.5
COCCC[O]: COCCC[O-], 43.5
CC#CCC(=O)[CH]SC: CC#CCC(=O)[CH-]SC, 43.7
CC#C[CH]C(=O)CSC: CC#C[CH-]C(=O)CSC, 48.9
O=CC1=CC[CH]S1(=O)=O: O=CC1=CC[CH-]S1(=O)=O, 50.9
[C]#CCCCCC#N: [C-]#CCCCCC#N, 75.0
[NH]C(=O)COCCl: [NH-]C(=O)COCCl, 77.4